Bond strengths of CC(=O)Oc1ccc2ccc(C#N)cc2n1, calculated (gas phase, 298.15 K, machine-learned potential, ±3 kJ/mol):

bond	radicals formed	bond dissociation enthalpy (kJ/mol)
C-C	CC(=O)Oc1ccc2cc[c]cc2n1 + [C]#N	556.8
C-H	CC(=O)Oc1ccc2ccc(C#N)[c]c2n1 + [H]	489.2
C-H	CC(=O)Oc1ccc2c[c]c(C#N)cc2n1 + [H]	481.4
C-H	CC(=O)Oc1[c]cc2ccc(C#N)cc2n1 + [H]	478.1
C-H	CC(=O)Oc1ccc2[c]cc(C#N)cc2n1 + [H]	475.4
C-H	CC(=O)Oc1c[c]c2ccc(C#N)cc2n1 + [H]	475.0
C-H	[CH2]C(=O)Oc1ccc2ccc(C#N)cc2n1 + [H]	412.4
C-O	CC([O])=O + N#Cc1ccc2cc[c]nc2c1	411.1
C-C	[CH3] + N#Cc1ccc2ccc(O[C]=O)nc2c1	388.1
C-O	C[C]=O + N#Cc1ccc2ccc([O])nc2c1	342.9